## Conformers of CC#C/C=N\C(=O)CC(C)C, computed (gas phase, atoms numbered as in the SMILES, hydrogens last, machine-learned potential, ±0.004 eV)

| conformer | shape | ΔE (eV) |
| --- | --- | --- |
| 1 | C4-N5-C6-O7 -91°; N5-C6-C8-C9 -168°; C6-C8-C9-C10 -169° | 0.000 |
| 2 | C4-N5-C6-O7 -92°; N5-C6-C8-C9 -169°; C6-C8-C9-C10 -169° | 0.002 |
| 3 | C4-N5-C6-O7 -91°; N5-C6-C8-C9 -169°; C6-C8-C9-C10 68° | 0.003 |
| 4 | C4-N5-C6-O7 89°; N5-C6-C8-C9 -164°; C6-C8-C9-C10 -167° | 0.025 |
| 5 | C4-N5-C6-O7 -87°; N5-C6-C8-C9 168°; C6-C8-C9-C10 -68° | 0.026 |